# Spiral of single atoms of C, C29, computed

Start (Å):
C -0.44 0.95 -0.04
C -1.64 -0.01 -0.03
C -1.26 -1.56 0.06
C 0.14 -2.43 0.01
C 1.68 -2.07 -0.01
C 2.88 -0.90 0.03
C 3.23 0.62 0.01
C 2.73 2.27 -0.00
C 1.63 3.44 -0.02
C 0.08 3.84 0.04
C -1.52 3.84 0.03
C -3.02 3.17 0.02
C -4.21 1.91 -0.01
C -4.62 0.26 0.04
C -4.73 -1.21 -0.09
C -4.29 -2.84 0.00
C -3.12 -4.15 0.00
C -1.76 -5.00 0.00
C -0.22 -5.47 0.01
C 1.34 -5.51 -0.05
C 3.06 -5.07 0.02
C 4.26 -4.04 -0.03
C 5.34 -2.94 -0.02
C 6.20 -1.29 0.03
C 6.31 0.24 0.02
C 6.22 1.96 -0.05
C 5.61 3.38 0.01
C 4.85 4.88 0.04
C 3.53 5.91 0.04

Relaxed: C29
Energy released: 1593 kcal/mol, ±2%

---

# Spring of single atoms of Br and K, K12Br12

Start (Å):
K 3.81 3.01 0.62
Br 1.30 4.73 1.44
K -1.82 4.67 1.94
Br -4.31 2.65 2.63
K -4.99 -0.33 3.28
Br -3.65 -3.43 3.93
K -0.90 -4.94 4.64
Br 2.17 -4.45 5.43
K 4.39 -2.26 5.92
Br 4.92 0.84 6.69
K 3.37 3.52 7.26
Br 0.46 4.82 8.01
K -2.63 4.14 8.66
Br -4.64 1.82 9.31
K -4.65 -1.25 9.98
Br -2.98 -3.87 10.74
K -0.20 -5.04 11.30
Br 2.83 -4.06 12.00
K 4.73 -1.38 12.63
Br 4.55 1.66 13.20
K 2.79 4.25 13.89
Br -0.36 4.87 14.65
K -3.30 3.72 15.36
Br -4.88 1.09 15.95

Relaxed: K12Br12
Energy released: 682 kJ/mol, ±2%

---

# Stick-man of single atoms of C and N, C10N8

Start (Å):
C (1.62, 0.06, 0.02); C (0.72, 1.42, 0.07); C (-0.69, 1.35, -0.04); C (-1.63, 0.04, 0.23); C (-0.75, -1.33, -0.10); C (0.71, -1.41, -0.02); N (0.06, -4.69, -0.08); N (-0.03, -6.36, 0.02); C (-3.68, -0.95, 0.06); C (-2.20, -1.81, -0.04); C (2.06, -2.39, -0.05); C (3.57, -1.92, -0.13); N (-2.51, -10.48, -0.02); N (-1.89, -9.30, -0.09); N (-0.98, -8.13, 0.01); N (1.07, -8.02, -0.10); N (1.94, -9.27, -0.07); N (2.53, -10.52, -0.10)

Relaxed: C10, N6 and N2 (nitrogen)
Energy released: 31.0 eV, ±2%

Heated to 2200 K, 1.5 ps at each temperature: C10 and 4 N2